**Vibrations, computed (isolated molecules, harmonic)**

**C[C@@H]1N[C@H]1Oc1c(P(C)C)coc1Cn1nnc2ccccc21, C16H19N4O2P**

Frequencies (harmonic, cm-1): 9, 29, 44, 57, 63, 81, 90, 110, 124, 151, 178, 189, 202, 208, 219, 226, 233, 266, 275, 290, 309, 324, 360, 405, 407, 432, 437, 469, 515, 534, 579, 601, 606, 642, 674, 686, 694, 725, 730, 758, 769, 779, 783, 803, 805, 822, 836, 866, 895, 899, 910, 922, 942, 954, 965, 975, 995, 997, 1019, 1027, 1041, 1082, 1104, 1128, 1130, 1147, 1157, 1175, 1182, 1186, 1225, 1243, 1267, 1270, 1282, 1303, 1314, 1314, 1319, 1328, 1352, 1358, 1378, 1415, 1422, 1426, 1438, 1464, 1475, 1476, 1482, 1484, 1487, 1492, 1501, 1518, 1534, 1564, 1634, 1657, 1664, 3036, 3037, 3037, 3072, 3115, 3117, 3124, 3124, 3133, 3135, 3136, 3151, 3161, 3189, 3202, 3216, 3218, 3274, 3471
Zero-point energy: 880.8 kJ/mol
Entropy at 298.15 K (vibrations below 60 cm^-1 counted as 60): 640.0 J/(mol K)
Rotational constants (GHz): 0.343, 0.179, 0.140

**N#C[C@@H]1CCN[C@@H]2C[C@H](C(F)(F)F)CC[C@@]2(N)C1, C12H18F3N3**

Frequencies (harmonic, cm-1): 49, 54, 89, 106, 130, 146, 165, 194, 222, 239, 260, 287, 305, 314, 326, 334, 376, 403, 411, 437, 450, 475, 492, 550, 560, 572, 594, 623, 689, 701, 734, 749, 789, 826, 857, 883, 901, 923, 934, 943, 959, 988, 1007, 1031, 1063, 1079, 1089, 1096, 1123, 1136, 1150, 1162, 1184, 1188, 1212, 1220, 1237, 1254, 1265, 1290, 1301, 1308, 1316, 1328, 1336, 1342, 1373, 1376, 1386, 1388, 1398, 1404, 1409, 1417, 1434, 1475, 1488, 1490, 1501, 1506, 1513, 1520, 1635, 2287, 2959, 2964, 3013, 3020, 3034, 3041, 3047, 3053, 3058, 3065, 3071, 3071, 3099, 3102, 3119, 3492, 3558, 3579
Zero-point energy: 796.1 kJ/mol
Entropy at 298.15 K (vibrations below 60 cm^-1 counted as 60): 529.6 J/(mol K)
Rotational constants (GHz): 0.957, 0.227, 0.214